Effects of one substituent (computed, gas phase, 298.15 K, ±0.6 kcal/mol)

Bond dissociation enthalpy

substituent: molecule; product; bond dissociation enthalpy (kcal/mol)
dimethylamino: CN(C)CNS(=O)(=O)c1cccc(F)c1; CN(C)CNS(=O)(=O)c1[c]c(F)ccc1 + [H]; 116.7
carboxy: O=C(O)CNS(=O)(=O)c1cccc(F)c1; O=C(O)CNS(=O)(=O)c1[c]c(F)ccc1 + [H]; 117.3
acetyl: CC(=O)CNS(=O)(=O)c1cccc(F)c1; CC(=O)CNS(=O)(=O)c1[c]c(F)ccc1 + [H]; 116.5
acetamido: CC(=O)NCNS(=O)(=O)c1cccc(F)c1; CC(=O)NCNS(=O)(=O)c1[c]c(F)ccc1 + [H]; 117.0
trifluoromethyl: O=S(=O)(NCC(F)(F)F)c1cccc(F)c1; O=S(=O)(NCC(F)(F)F)c1[c]c(F)ccc1 + [H]; 117.3

chloro: CC(C)(C)CCCCCCl; [CH2]CCCC(C)(C)C + [CH2]Cl; 88.7
cyano: CC(C)(C)CCCCCC#N; [CH2]CCCC(C)(C)C + [CH2]C#N; 83.6
methylsulfonyl: CC(C)(C)CCCCCS(C)(=O)=O; [CH2]CCCC(C)(C)C + [CH2]S(C)(=O)=O; 92.4
dimethylamino: CN(C)CCCCCC(C)(C)C; [CH2]N(C)C + [CH2]CCCC(C)(C)C; 80.7
nitro: CC(C)(C)CCCCC[N+](=O)[O-]; [CH2]CCCC(C)(C)C + [CH2][N+](=O)[O-]; 91.1

Hydration of the carbonyl group with O

substituent: molecule; product; reaction enthalpy (kcal/mol)
trimethylsilyl: C[Si](C)(C)CC(=O)CC(O)CCl; C[Si](C)(C)CC(O)(O)CC(O)CCl; -2.3
benzyl: O=C(CCc1ccccc1)CC(O)CCl; OC(CCl)CC(O)(O)CCc1ccccc1; -3.7
2-furyl: O=C(Cc1ccco1)CC(O)CCl; OC(CCl)CC(O)(O)Cc1ccco1; -6.4
H: CC(=O)CC(O)CCl; CC(O)(O)CC(O)CCl; -6.5
trifluoromethoxy: O=C(COC(F)(F)F)CC(O)CCl; OC(CCl)CC(O)(O)COC(F)(F)F; -9.6